## Calculated isomers (isolated molecules, 298.15 K)

### C13H16N2OS (±0.3 kcal/mol)

{"isomer": "C(=C\\[C@@H]1NCCS1)/c1cc2c(cn1)CCCO2", "enthalpy_above_the_lowest_of_these_kcal_per_mol": 0.0}
{"isomer": "C(=C/[C@@H]1NCCS1)/c1cc2c(cn1)CCCO2", "enthalpy_above_the_lowest_of_these_kcal_per_mol": 1.8}

### C16H16O2 (±0.3 kcal/mol)

{"isomer": "C=C[C@@H](O/C=C\\Cc1ccccc1)c1ccco1", "enthalpy_above_the_lowest_of_these_kcal_per_mol": 0.0}
{"isomer": "C=C[C@@H](O/C=C/Cc1ccccc1)c1ccco1", "enthalpy_above_the_lowest_of_these_kcal_per_mol": 0.2}

### C9H10BrNO (±0.2 kcal/mol)

{"isomer": "Cc1ccc(/C(CBr)=N/O)cc1", "enthalpy_above_the_lowest_of_these_kcal_per_mol": 0.0}
{"isomer": "Cc1ccc(/C(CBr)=N\\O)cc1", "enthalpy_above_the_lowest_of_these_kcal_per_mol": 1.6}

### C6H12N2O2 (±0.2 kcal/mol)

{"isomer": "NC[C@@H]1C[C@@H](CN)C(=O)O1", "enthalpy_above_the_lowest_of_these_kcal_per_mol": 0.0}
{"isomer": "NC[C@@H]1C[C@H](CN)C(=O)O1", "enthalpy_above_the_lowest_of_these_kcal_per_mol": 0.2}

### C5H9FO3S (±0.2 kcal/mol)

{"isomer": "C[S@@](=O)[C@@H](O)C(=O)CCF", "enthalpy_above_the_lowest_of_these_kcal_per_mol": 0.1}
{"isomer": "C[S@@](=O)[C@H](O)C(=O)CCF", "enthalpy_above_the_lowest_of_these_kcal_per_mol": 0.0}

### C9H13N3O (±0.6 kcal/mol)

{"isomer": "CC(C)(C)c1cc(N)nc(C=O)n1", "enthalpy_above_the_lowest_of_these_kcal_per_mol": 4.3}
{"isomer": "CC(C)[C@@H]1CCc2nnc(O)nc21", "enthalpy_above_the_lowest_of_these_kcal_per_mol": 24.5}
{"isomer": "CC(=O)Nc1ccc(N(C)C)nc1", "enthalpy_above_the_lowest_of_these_kcal_per_mol": 9.5}
{"isomer": "O=C(Nc1cn[nH]c1)C1CCCC1", "enthalpy_above_the_lowest_of_these_kcal_per_mol": 15.9}
{"isomer": "CNC(=O)[C@@H](N)c1ccc(N)cc1", "enthalpy_above_the_lowest_of_these_kcal_per_mol": 0.0}

### C8H5NO2 (±0.5 kcal/mol)

{"isomer": "N#Cc1cccc(C(=O)O)c1", "enthalpy_above_the_lowest_of_these_kcal_per_mol": 0.0}
{"isomer": "C#Cc1cccc([N+](=O)[O-])c1", "enthalpy_above_the_lowest_of_these_kcal_per_mol": 109.7}

### C10H15N3O3 (±0.3 kcal/mol)

{"isomer": "CC(=O)NCN(C)c1occ(C)c1/C=N\\O", "enthalpy_above_the_lowest_of_these_kcal_per_mol": 2.4}
{"isomer": "CC(=O)NCN(C)c1occ(C)c1/C=N/O", "enthalpy_above_the_lowest_of_these_kcal_per_mol": 0.0}